## Calculated isomers (isolated molecules, 298.15 K, ±0.9 kJ/mol)

### C8H9NO

isomer	relative enthalpy (kJ/mol)
OC/N=C\c1ccccc1	19.0
OC/N=C/c1ccccc1	0.0

### C10H11Cl

isomer	relative enthalpy (kJ/mol)
CC#C[C@H]1C=C[C@H](CCl)C=C1	0.2
CC#C[C@H]1C=C[C@@H](CCl)C=C1	0.0